## Vibrations, computed (gas phase, harmonic)

### C[C@@]12N[C@@H](NC(=O)c3ncccn3)SC[C@@H]1NCC[C@@H]2N, C13H20N6OS

Frequencies (harmonic, cm-1): 22, 28, 45, 54, 86, 118, 130, 148, 157, 191, 220, 256, 275, 289, 311, 324, 330, 347, 362, 399, 402, 425, 428, 442, 452, 480, 488, 556, 573, 583, 595, 638, 643, 681, 706, 724, 745, 786, 817, 838, 851, 859, 873, 893, 904, 908, 921, 959, 1004, 1006, 1010, 1013, 1024, 1036, 1055, 1062, 1078, 1093, 1115, 1126, 1149, 1155, 1175, 1188, 1196, 1216, 1226, 1230, 1239, 1269, 1290, 1296, 1302, 1306, 1330, 1341, 1349, 1361, 1370, 1378, 1406, 1420, 1426, 1451, 1471, 1477, 1485, 1493, 1504, 1513, 1523, 1552, 1570, 1609, 1623, 1660, 1761, 2906, 2935, 3010, 3034, 3041, 3051, 3085, 3103, 3107, 3111, 3120, 3147, 3180, 3185, 3223, 3484, 3493, 3520, 3579, 3613
Zero-point energy: 904 kJ/mol
Entropy at 298.15 K (vibrations below 60 cm^-1 counted as 60): 584.4 J/(mol K)
Rotational constants (GHz): 0.601, 0.151, 0.145

### C[C@@]12N[C@@H](NC(=O)c3ncccn3)SC[C@@H]1NCC[C@H]2N, C13H20N6OS

Frequencies (harmonic, cm-1): 25, 28, 36, 58, 103, 117, 145, 152, 186, 200, 225, 255, 258, 273, 286, 309, 318, 330, 360, 396, 402, 412, 431, 432, 452, 484, 507, 533, 542, 558, 599, 637, 648, 672, 707, 718, 750, 784, 785, 805, 818, 852, 870, 903, 911, 922, 939, 969, 985, 1002, 1004, 1011, 1013, 1047, 1063, 1087, 1093, 1108, 1119, 1133, 1152, 1168, 1173, 1183, 1197, 1209, 1217, 1220, 1238, 1246, 1265, 1278, 1297, 1313, 1326, 1338, 1350, 1372, 1387, 1400, 1410, 1414, 1436, 1451, 1471, 1474, 1488, 1490, 1496, 1501, 1521, 1530, 1544, 1609, 1623, 1647, 1766, 2942, 2957, 3024, 3036, 3043, 3054, 3082, 3102, 3108, 3109, 3125, 3165, 3180, 3185, 3222, 3488, 3501, 3528, 3575, 3599
Zero-point energy: 903 kJ/mol
Entropy at 298.15 K (vibrations below 60 cm^-1 counted as 60): 583.5 J/(mol K)
Rotational constants (GHz): 0.702, 0.143, 0.130

### C[C@@]12N[C@H](NC(=O)c3ncccn3)SC[C@@H]1NCC[C@@H]2N, C13H20N6OS

Frequencies (harmonic, cm-1): 23, 26, 42, 55, 89, 114, 135, 144, 196, 214, 228, 241, 249, 278, 296, 313, 328, 342, 372, 394, 402, 413, 426, 442, 453, 495, 512, 541, 556, 580, 597, 637, 676, 692, 715, 728, 752, 764, 797, 817, 842, 854, 868, 890, 917, 922, 936, 974, 978, 1005, 1006, 1011, 1013, 1031, 1064, 1080, 1084, 1090, 1115, 1119, 1131, 1147, 1166, 1192, 1194, 1206, 1213, 1218, 1234, 1260, 1270, 1292, 1296, 1311, 1331, 1362, 1368, 1377, 1399, 1400, 1407, 1412, 1430, 1450, 1470, 1476, 1486, 1492, 1496, 1498, 1505, 1513, 1536, 1610, 1622, 1627, 1753, 2943, 3026, 3028, 3032, 3035, 3060, 3073, 3086, 3107, 3109, 3115, 3156, 3181, 3186, 3223, 3468, 3494, 3526, 3586, 3605
Zero-point energy: 904 kJ/mol
Entropy at 298.15 K (vibrations below 60 cm^-1 counted as 60): 583.7 J/(mol K)
Rotational constants (GHz): 0.738, 0.135, 0.129

### C[C@@]12NC[C@](Cc3nnn[nH]3)([N+](=O)[O-])[C@@]1(Cl)N(C(N)=O)C[C@@H]2O, C10H15ClN8O4

Frequencies (harmonic, cm-1): 43, 61, 61, 88, 102, 116, 140, 149, 173, 176, 191, 220, 234, 249, 259, 270, 275, 307, 324, 342, 367, 382, 392, 419, 434, 450, 456, 477, 484, 519, 554, 566, 594, 630, 652, 661, 691, 717, 743, 746, 751, 784, 792, 805, 860, 879, 885, 924, 935, 945, 959, 987, 1018, 1023, 1026, 1052, 1060, 1085, 1096, 1107, 1121, 1130, 1149, 1158, 1189, 1193, 1240, 1249, 1267, 1278, 1287, 1298, 1303, 1333, 1335, 1356, 1377, 1379, 1392, 1420, 1424, 1455, 1466, 1478, 1484, 1501, 1508, 1519, 1537, 1583, 1613, 1639, 1780, 3056, 3064, 3074, 3086, 3114, 3123, 3140, 3166, 3171, 3192, 3529, 3583, 3630, 3700, 3780
Zero-point energy: 769 kJ/mol
Entropy at 298.15 K (vibrations below 60 cm^-1 counted as 60): 598.9 J/(mol K)
Rotational constants (GHz): 0.374, 0.271, 0.235

### C[C@@]12NC[C@@H](O)[C@H](CN)C[C@@]1(OC(F)(F)F)N(C(N)=O)[C@@H]2C(F)F, C12H19F5N4O3

Frequencies (harmonic, cm-1): 44, 55, 58, 60, 64, 85, 89, 104, 116, 129, 132, 163, 185, 198, 216, 246, 255, 264, 275, 300, 306, 309, 325, 328, 362, 369, 382, 396, 424, 440, 459, 472, 491, 508, 519, 534, 547, 558, 575, 606, 618, 647, 674, 689, 708, 771, 783, 798, 817, 831, 874, 882, 909, 933, 969, 976, 991, 1005, 1048, 1060, 1070, 1076, 1104, 1108, 1116, 1122, 1127, 1151, 1164, 1168, 1172, 1187, 1194, 1200, 1236, 1249, 1261, 1274, 1289, 1290, 1309, 1329, 1332, 1348, 1366, 1373, 1375, 1389, 1395, 1398, 1415, 1417, 1419, 1446, 1462, 1488, 1503, 1505, 1513, 1516, 1535, 1640, 1667, 1773, 3018, 3043, 3055, 3062, 3074, 3075, 3086, 3110, 3121, 3128, 3132, 3132, 3170, 3504, 3539, 3578, 3593, 3699, 3862
Zero-point energy: 894 kJ/mol
Entropy at 298.15 K (vibrations below 60 cm^-1 counted as 60): 667.6 J/(mol K)
Rotational constants (GHz): 0.324, 0.206, 0.188

### C[C@@]12NC[C@H](O)[C@@H](CN)C[C@@]1(OC(F)(F)F)N(C(N)=O)[C@H]2C(F)F, C12H19F5N4O3

Frequencies (harmonic, cm-1): 44, 46, 58, 66, 76, 90, 92, 116, 126, 131, 156, 162, 189, 200, 235, 248, 253, 268, 280, 286, 299, 314, 322, 326, 350, 365, 377, 393, 412, 431, 462, 487, 498, 506, 522, 531, 550, 583, 611, 628, 643, 661, 692, 731, 755, 770, 772, 785, 798, 837, 882, 911, 920, 948, 964, 986, 1004, 1008, 1044, 1052, 1063, 1080, 1090, 1113, 1122, 1129, 1141, 1151, 1167, 1178, 1187, 1190, 1203, 1217, 1233, 1241, 1259, 1282, 1285, 1303, 1316, 1325, 1332, 1343, 1357, 1360, 1387, 1388, 1399, 1402, 1422, 1433, 1449, 1465, 1493, 1500, 1508, 1513, 1514, 1521, 1522, 1642, 1656, 1773, 2996, 3008, 3034, 3038, 3050, 3058, 3062, 3068, 3105, 3132, 3135, 3137, 3174, 3505, 3536, 3552, 3593, 3613, 3745
Zero-point energy: 894 kJ/mol
Entropy at 298.15 K (vibrations below 60 cm^-1 counted as 60): 660.6 J/(mol K)
Rotational constants (GHz): 0.334, 0.202, 0.162